**Computed proton affinities (isolated molecules, 298.15 K, from a machine-learned potential, ±2 kJ/mol)**

**NCC1CCCCC1C(=O)O**

{"ion_formed": "[NH3+]CC1CCCCC1C(=O)O", "atom": "N", "proton_affinity_kj_per_mol": 966}

**NCC1CCCCC1C(F)(F)F**

{"ion_formed": "[NH3+]CC1CCCCC1C(F)(F)F", "atom": "N", "proton_affinity_kj_per_mol": 928}

**NCC1CCCCC1C1CC1**

{"ion_formed": "[NH3+]CC1CCCCC1C1CC1", "atom": "N", "proton_affinity_kj_per_mol": 956}